## Conformers, computed (isolated molecules, atoms numbered as in the SMILES, hydrogens last, ±0.4 kJ/mol)

### Cc1ccc(C[C@H](Cl)C(=O)O)cc1

conformer: shape | ΔE (kJ/mol)
1: C4-C5-C6-C7 -96°; C5-C6-C7-Cl8 -173°; C6-C7-C9-O10 34°; C7-C9-O11-H22 -178° | 0.00
2: C4-C5-C6-C7 -99°; C5-C6-C7-Cl8 -178°; C6-C7-C9-O10 -129°; C7-C9-O11-H22 179° | 2.85
3: C4-C5-C6-C7 -81°; C5-C6-C7-Cl8 -67°; C6-C7-C9-O10 20°; C7-C9-O11-H22 -178° | 4.77
4: C4-C5-C6-C7 -95°; C5-C6-C7-Cl8 64°; C6-C7-C9-O10 -65°; C7-C9-O11-H22 1° | 5.62
5: C4-C5-C6-C7 -83°; C5-C6-C7-Cl8 -67°; C6-C7-C9-O10 90°; C7-C9-O11-H22 176° | 7.05

### Cc1ccc(C[C@H](Cl)C(C)(C)C)cc1

1: C4-C5-C6-C7 -75°; C5-C6-C7-Cl8 -66°; C6-C7-C9-C10 -180° | 0.00
2: C4-C5-C6-C7 -124°; C5-C6-C7-Cl8 -161°; C6-C7-C9-C10 -64° | 6.38
3: C4-C5-C6-C7 -71°; C5-C6-C7-Cl8 72°; C6-C7-C9-C10 -168° | 7.33
4: C4-C5-C6-C7 111°; C5-C6-C7-Cl8 74°; C6-C7-C9-C10 -51° | 7.36
5: C4-C5-C6-C7 -72°; C5-C6-C7-Cl8 72°; C6-C7-C9-C10 71° | 7.36

### Cc1ccc(C[C@H](Cl)C2CCC2)cc1

1: C4-C5-C6-C7 -104°; C5-C6-C7-Cl8 -173°; C6-C7-C9-C10 173° | 0.00
2: C4-C5-C6-C7 -109°; C5-C6-C7-Cl8 -172°; C6-C7-C9-C10 -74° | 0.44
3: C4-C5-C6-C7 98°; C5-C6-C7-Cl8 -67°; C6-C7-C9-C10 -70° | 0.87
4: C4-C5-C6-C7 -86°; C5-C6-C7-Cl8 68°; C6-C7-C9-C10 -67° | 1.12
5: C4-C5-C6-C7 102°; C5-C6-C7-Cl8 -63°; C6-C7-C9-C10 174° | 3.77

### Cc1ccc(C[C@H](Cl)CO)cc1

1: C4-C5-C6-C7 -95°; C5-C6-C7-Cl8 -175°; C6-C7-C9-O10 57°; C7-C9-O10-H23 61° | 0.00
2: C4-C5-C6-C7 100°; C5-C6-C7-Cl8 -66°; C6-C7-C9-O10 -178°; C7-C9-O10-H23 -57° | 4.39
3: C4-C5-C6-C7 -86°; C5-C6-C7-Cl8 69°; C6-C7-C9-O10 -173°; C7-C9-O10-H23 -60° | 6.26
4: C4-C5-C6-C7 74°; C5-C6-C7-Cl8 -180°; C6-C7-C9-O10 -80°; C7-C9-O10-H23 67° | 7.85
5: C4-C5-C6-C7 -88°; C5-C6-C7-Cl8 67°; C6-C7-C9-O10 -60°; C7-C9-O10-H23 -177° | 9.00